Calculated tautomeric equilibria (gas phase, 298.15 K, ±0.017 eV):

tautomer A: tautomer B; ΔH (A to B) (eV); ΔG (A to B) (eV); B at equilibrium (%)
CNc1ncnc(S)n1: CN=c1ncnc(S)[nH]1; 0.809; 0.797; <1
CNc1ncnc(S)n1: CNc1ncnc(=S)[nH]1; 0.352; 0.367; <1
CNc1ncnc(S)n1: CN=c1[nH]cnc(=S)[nH]1; 0.626; 0.646; <1
CC(=NO)[Si](C)(C)C: CC(N=O)[Si](C)(C)C; 0.653; 0.665; <1
CC(C=O)[Si](C)(C)C: CC(=CO)[Si](C)(C)C; 0.405; 0.389; <1
CCOC(=O)NCS: CCOC(O)=NCS; 0.834; 0.850; <1
CSCC(O)CC=O: CSCC(O)C=CO; 0.302; 0.337; <1
O=[N+]([O-])CC(F)CCF: [O-][N+](O)=CC(F)CCF; 0.536; 0.524; <1